# Geometry (calculated, gas phase, Å, at the energy minimum)

54
C16H30N4O2S2
H -2.45 -0.16 -0.23
H 0.03 2.16 0.93
C 0.30 1.02 -1.63
H -2.45 2.72 -0.74
H -0.99 4.22 -2.06
H 0.48 2.54 -3.13
N 1.67 1.30 -1.18
C -2.95 2.03 -5.08
H -2.15 1.33 -2.72
C 2.51 -3.77 4.01
C -1.65 2.42 -4.41
H 0.35 -3.36 0.68
S 3.75 -4.46 1.76
C -1.48 3.01 -0.33
N -1.90 0.17 -1.02
H 0.48 -3.84 3.20
C 1.70 -1.86 1.36
H 2.25 1.49 -1.98
H 0.38 3.79 -1.05
C -0.56 3.41 -1.47
H 4.69 -3.85 3.88
C 1.42 -4.38 3.13
H -2.72 1.55 -6.02
H 1.24 -5.40 3.46
H 2.77 -1.71 1.48
N 1.19 -0.83 0.48
S -1.75 4.46 0.71
C -3.09 3.86 1.76
H 1.88 -3.33 -0.19
O -0.94 -1.07 1.20
H 3.90 -5.43 3.97
C -0.27 2.23 -2.40
H -3.51 2.93 -5.29
H -3.92 3.51 1.15
H 1.80 -0.25 -0.09
O -0.85 3.17 -4.95
H -1.72 -0.67 -1.57
C -0.90 1.84 0.45
C 1.92 -4.41 1.67
C -0.11 -0.51 0.48
H 0.36 0.18 -2.32
H 2.31 -3.94 5.06
H 1.60 -5.33 1.20
C 3.82 -4.41 3.58
C 1.43 -3.25 0.80
H -3.42 4.71 2.35
H 1.22 -1.75 2.33
H 1.69 2.14 -0.61
H -3.55 1.36 -4.47
C -0.62 0.62 -0.45
N -1.44 1.88 -3.19
H -1.57 1.52 1.24
H 2.57 -2.69 3.85
H -2.75 3.08 2.43

Structure: CS[C@H]1C[C@H](NC(C)=O)[C@@H](N)[C@@](N)(C(=O)NCC[C@@H]2CCCS2)C1

28
C9H15NO3
H 1.94 -0.84 -3.44
C 3.05 -1.97 -1.29
H 2.26 -2.60 -1.74
H -1.62 -0.79 2.85
C 1.67 -0.12 0.60
H -4.66 1.01 -0.14
C -0.74 0.15 1.13
C 1.54 -0.16 -0.89
H -5.10 2.51 0.71
H 3.08 -2.18 -0.22
O -3.04 0.26 1.89
H 0.93 0.04 2.55
H 1.27 0.84 -1.24
O -1.15 0.24 -0.01
C 2.75 -0.29 -2.94
C -1.70 0.15 2.31
H 2.60 0.78 -3.11
C -4.74 1.49 0.84
C 0.68 0.02 1.49
H -1.43 0.97 2.99
H -5.44 0.91 1.44
H 4.01 -2.24 -1.72
O -2.67 2.46 1.59
H 3.70 -0.58 -3.39
N 2.80 -0.56 -1.51
H 0.71 -0.81 -1.19
H 2.69 -0.19 0.97
C -3.39 1.50 1.46

Structure: CC(=O)OCC(=O)/C=C\CN(C)C

37
C13H20BNO2
H 0.77 1.64 1.91
H 3.15 1.34 2.99
H 1.03 1.77 -2.58
H -2.27 -0.89 -2.74
C 0.60 0.59 2.16
H -0.41 1.57 -4.65
H -3.81 -1.50 -1.64
C 2.71 0.38 3.25
H 1.33 -0.24 -4.66
H 1.78 1.51 4.87
H 1.14 1.54 -0.16
H -0.42 1.25 3.97
H 2.44 -0.01 1.10
H 0.29 -0.34 -6.08
H -1.67 0.35 -4.70
C -0.66 0.55 -4.34
H 1.73 -0.23 5.11
H -1.04 -0.64 1.76
C 1.93 -0.16 2.05
B -2.60 -1.44 -0.11
C -1.52 -0.51 -0.76
C -1.53 -0.35 -2.15
H -3.20 -2.42 1.45
C 0.38 1.00 -0.71
C 0.28 0.48 3.65
H 1.74 -1.23 2.16
H 3.53 -0.28 3.55
C -0.53 0.18 -0.01
C -0.64 0.45 -2.84
O -3.72 -1.88 -0.76
H -0.19 -0.49 3.83
H 0.06 -1.46 -4.73
O -2.46 -1.87 1.19
N -0.49 0.10 1.36
C 1.65 0.56 4.36
C 0.32 1.13 -2.08
C 0.31 -0.43 -5.00

Structure: CCc1ccc(NC2CCCC2)c(B(O)O)c1

30
C11H15NO3
H -0.76 1.92 2.22
H -3.59 2.82 4.30
H 0.85 -3.81 -2.99
O 0.10 -0.13 0.65
H -1.48 -2.16 0.21
C 1.61 -2.02 -2.10
H -2.19 1.75 4.04
H -3.31 1.19 0.64
N 2.27 0.08 -1.00
H 4.16 0.88 -1.26
H 2.26 0.40 -0.04
C -0.63 -2.13 -0.46
C -2.71 1.56 1.46
H 3.53 0.02 -2.66
O 0.15 2.00 -0.30
H -1.14 -3.92 -1.52
C -2.82 2.52 3.59
H 0.73 1.59 -0.96
C -1.38 1.55 1.42
C 0.28 -1.09 -0.33
C -0.68 1.00 0.23
C 3.59 0.00 -1.57
H 4.14 -0.90 -1.27
H -1.39 0.64 -0.52
C -0.43 -3.12 -1.42
O -3.50 2.01 2.46
C 0.68 -3.05 -2.24
C 1.41 -1.02 -1.15
H 2.48 -1.99 -2.74
H -2.21 3.38 3.32

Structure: CNc1ccccc1O[C@H](O)/C=C/OC

22
C7H12FNO
H -0.13 -1.20 1.18
C -0.81 -1.32 -1.53
C 0.46 -1.72 -0.80
O -1.37 1.86 -0.20
C -0.61 0.97 -0.55
F 1.55 -1.47 -1.65
C 0.65 -0.93 0.47
H 1.64 1.08 2.05
N -0.40 1.03 2.44
H -0.03 0.42 -2.51
H 1.61 -1.21 0.93
H -0.88 -1.88 -2.46
C -0.84 0.18 -1.82
H 0.78 2.43 1.32
H -1.23 1.52 2.11
H -0.21 1.37 3.37
C 0.62 0.58 0.25
C 0.71 1.36 1.55
H 1.47 0.85 -0.38
H -1.78 0.49 -2.26
H 0.47 -2.79 -0.60
H -1.66 -1.61 -0.91

Structure: NC[C@H]1C[C@H](F)CCC1=O

22
C7H12FNO
H -0.81 1.14 -1.98
C 0.68 -0.29 -0.03
F -2.75 -1.76 0.08
H 1.67 -0.08 1.84
H 2.97 1.19 0.32
C -2.17 0.47 -0.44
C -1.04 1.38 -0.93
N 3.06 0.19 0.22
C 0.22 1.15 -0.12
H -1.31 2.43 -0.87
H -2.46 0.76 0.58
H 3.91 -0.08 0.70
H -0.75 -0.89 1.48
H -0.20 -2.21 0.45
O 0.79 2.06 0.44
H 0.94 -0.60 -1.05
C 1.91 -0.45 0.84
H 2.12 -1.52 0.93
C -1.72 -0.97 -0.42
C -0.49 -1.16 0.45
H -1.52 -1.32 -1.43
H -3.05 0.57 -1.07

Structure: NC[C@H]1C[C@@H](F)CCC1=O